# (PbS)18 clusters by shape (±0.4 kcal/mol), calculated

shape: stack of 3 rings of 12 atoms, irregular, hollow cage
neighbours per atom: 3.3, 3.6, 3.0
length × width × height (Å): 11.8 × 10.8 × 5.0, 14.7 × 5.8 × 3.0, 10.5 × 8.5 × 8.4
energy above the lowest of the shapes tried (kcal/mol): 84.3, 0.0, 37.1

Lowest (Å):
atom,x,y,z
Pb,0.062,-0.247,-0.781
S,0.144,-0.329,1.900
Pb,-0.068,-0.266,5.054
S,0.072,-0.308,7.829
Pb,-0.183,-0.298,10.990
S,-0.036,-0.305,13.692
S,0.133,2.544,-0.949
Pb,-0.143,2.548,1.915
S,0.088,2.548,4.927
Pb,-0.232,2.552,7.865
S,-0.045,2.551,10.889
Pb,-0.230,2.556,13.702
Pb,0.068,5.337,-0.791
S,0.149,5.426,1.889
Pb,-0.080,5.362,5.045
S,0.057,5.415,7.818
Pb,-0.208,5.399,10.981
S,-0.061,5.420,13.681
S,2.605,-0.321,-0.895
Pb,2.749,-0.303,1.807
S,2.494,-0.309,4.967
Pb,2.634,-0.254,7.741
S,2.422,-0.316,10.895
Pb,2.508,-0.223,13.576
Pb,2.790,2.541,-0.914
S,2.601,2.546,1.899
Pb,2.784,2.554,4.922
S,2.465,2.559,7.860
Pb,2.698,2.564,10.869
S,2.426,2.568,13.734
S,2.613,5.404,-0.902
Pb,2.754,5.394,1.800
S,2.482,5.415,4.959
Pb,2.619,5.374,7.733
S,2.397,5.439,10.886
Pb,2.483,5.360,13.566

---

# (RbCl)20 clusters by shape (±1.7 kJ/mol)

{"shape": "stack of 5 rings of 8 atoms", "neighbours per atom": "3.6", "length × width × height (Å)": "12.7 × 7.7 × 7.7", "energy above the lowest of the shapes tried (kJ/mol)": "186"}
{"shape": "stack of 4 rings of 10 atoms", "neighbours per atom": "3.5", "length × width × height (Å)": "10.3 × 9.9 × 9.6", "energy above the lowest of the shapes tried (kJ/mol)": "246"}
{"shape": "block of 2 × 4 × 5 atoms", "neighbours per atom": "4.1", "length × width × height (Å)": "12.8 × 9.6 × 3.3", "energy above the lowest of the shapes tried (kJ/mol)": "0"}
{"shape": "hollow cage", "neighbours per atom": "3.0", "length × width × height (Å)": "14.1 × 12.8 × 8.1", "energy above the lowest of the shapes tried (kJ/mol)": "407"}

Lowest (Å):
Rb (0.14, 0.22, 0.27); Cl (0.05, 0.10, 3.38); Rb (0.06, 0.11, 6.56); Cl (0.03, 0.10, 9.73); Rb (0.12, 0.21, 12.84); Cl (0.06, 3.32, 0.14); Rb (0.00, 3.31, 3.35); Cl (0.04, 3.30, 6.56); Rb (0.02, 3.32, 9.76); Cl (0.03, 3.32, 12.97); Rb (0.04, 6.51, 0.15); Cl (-0.01, 6.53, 3.35); Rb (0.02, 6.52, 6.56); Cl (0.04, 6.53, 9.76); Rb (0.03, 6.51, 12.96); Cl (0.11, 9.63, 0.25); Rb (0.02, 9.72, 3.38); Cl (0.06, 9.73, 6.56); Rb (0.03, 9.72, 9.73); Cl (0.10, 9.63, 12.86); Cl (3.19, 0.21, 0.25); Rb (3.25, 0.12, 3.38); Cl (3.22, 0.10, 6.55); Rb (3.24, 0.11, 9.73); Cl (3.17, 0.20, 12.86); Rb (3.26, 3.34, 0.15); Cl (3.24, 3.31, 3.35); Rb (3.28, 3.31, 6.56); Cl (3.26, 3.31, 9.77); Rb (3.23, 3.33, 12.96); Cl (3.25, 6.52, 0.14); Rb (3.24, 6.52, 3.35); Cl (3.26, 6.54, 6.56); Rb (3.28, 6.51, 9.76); Cl (3.23, 6.51, 12.97); Rb (3.16, 9.63, 0.28); Cl (3.23, 9.73, 3.39); Rb (3.22, 9.73, 6.56); Cl (3.24, 9.73, 9.74); Rb (3.15, 9.61, 12.84)